Enthalpies of isomers (calculated, isolated molecules, 298.15 K):

**C16H18N2O2 (±0.3 kcal/mol)**

isomer: enthalpy above the lowest of these (kcal/mol)
Cc1ccc(NO)cc1/N=C/c1cccc(CCO)c1: 0.0
Cc1ccc(NO)cc1/N=C\c1cccc(CCO)c1: 0.1

**C10H16F3N3O (±0.3 kcal/mol)**

CC(=O)[C@H]1C[C@H]2C[C@@H](N(N)C(F)(F)F)C[C@H]2N1: 0.0
CC(=O)[C@H]1C[C@H]2C[C@H](N(N)C(F)(F)F)C[C@@H]2N1: 6.9
CC(=O)[C@H]1C[C@@H]2C[C@H](N(N)C(F)(F)F)C[C@H]2N1: 7.8
CC(=O)[C@H]1C[C@H]2C[C@@H](N(N)C(F)(F)F)C[C@@H]2N1: 8.7

**C7H13FN2O2S (±0.2 kcal/mol)**

C[C@H]1S[C@@H](C[C@H](O)F)CN1/C=N/O: 0.0
C[C@H]1S[C@H](C[C@H](O)F)CN1/C=N/O: 0.5
C[C@H]1S[C@H](C[C@@H](O)F)CN1/C=N/O: 0.7
C[C@H]1S[C@H](C[C@H](O)F)CN1/C=N\O: 1.3

**C7H11NO6 (±0.6 kcal/mol)**

CC(=O)OCNC(=O)OCOC(C)=O: 0.0
CC(=O)OC[C@H](C(=O)O)C(=O)NCO: 0.4
COC(=O)CNC(=O)OCOC(C)=O: 5.8
CC(=O)OCOC(=O)[C@H](N)OC(C)=O: 8.2
COC(=O)CNC(=O)OCC(=O)OC: 12.3
COC(=O)COC(=O)[C@H](O)NC(C)=O: 13.5
COC(=O)COC(=O)[C@H](N)OC(C)=O: 15.2
C[C@H](CCC(=O)O)OC(=O)C[N+](=O)[O-]: 66.9